Calculated conformers (gas phase, atoms numbered as in the SMILES, hydrogens last, from a machine-learned potential, ±0.4 kJ/mol)

CC(=O)N[C@H]1C(=O)NC(=O)[C@@H]1[C@@H]1CO1:

conformer: shape | relative energy (kJ/mol)
1: C1-C2-N4-C5 -172°; C2-N4-C5-C6 176°; C9-C11-C12-C13 25° | 0.0
2: C1-C2-N4-C5 170°; C2-N4-C5-C6 -52°; C9-C11-C12-C13 17° | 1.2
3: C1-C2-N4-C5 175°; C2-N4-C5-C6 -52°; C9-C11-C12-C13 -78° | 4.1
4: C1-C2-N4-C5 -169°; C2-N4-C5-C6 151°; C9-C11-C12-C13 154° | 11.7

CC(=O)N[C@H]1C(=O)NC(=O)[C@H]1CC#N:

1: C1-C2-N4-C5 -172°; C2-N4-C5-C6 170°; C9-C11-C12-C13 61° | 0.0
2: C1-C2-N4-C5 -173°; C2-N4-C5-C6 170°; C9-C11-C12-C13 61° | 0.5
3: C1-C2-N4-C5 173°; C2-N4-C5-C6 -48°; C9-C11-C12-C13 -177° | 1.6
4: C1-C2-N4-C5 -177°; C2-N4-C5-C6 158°; C9-C11-C12-C13 -175° | 10.1
5: C1-C2-N4-C5 -167°; C2-N4-C5-C6 169°; C9-C11-C12-C13 -63° | 15.2

CC(=O)N[C@H]1C(=O)NC(=O)[C@@H]1CC#N:

1: C1-C2-N4-C5 -170°; C2-N4-C5-C6 176°; C9-C11-C12-C13 -64° | 0.0
2: C1-C2-N4-C5 178°; C2-N4-C5-C6 -54°; C9-C11-C12-C13 -175° | 2.9
3: C1-C2-N4-C5 170°; C2-N4-C5-C6 -51°; C9-C11-C12-C13 -69° | 3.5
4: C1-C2-N4-C5 170°; C2-N4-C5-C6 -51°; C9-C11-C12-C13 -70° | 4.2

CC(=O)N[C@H]1C(=O)NC(=O)[C@H]1F:

1: C1-C2-N4-C5 -176°; C2-N4-C5-C6 171° | 0.0
2: C1-C2-N4-C5 -173°; C2-N4-C5-C6 115° | 1.7
3: C1-C2-N4-C5 179°; C2-N4-C5-C6 -52° | 6.1
4: C1-C2-N4-C5 14°; C2-N4-C5-C6 78° | 17.7
5: C1-C2-N4-C5 8°; C2-N4-C5-C6 173° | 24.0

CC(=O)N[C@H]1C(=O)NC(=O)[C@H]1S:

1: C1-C2-N4-C5 -174°; C2-N4-C5-C6 166°; C9-C11-S12-H20 -54° | 0.0
2: C1-C2-N4-C5 -174°; C2-N4-C5-C6 176°; C9-C11-S12-H20 -175° | 4.9
3: C1-C2-N4-C5 -175°; C2-N4-C5-C6 177°; C9-C11-S12-H20 -174° | 5.5
4: C1-C2-N4-C5 -175°; C2-N4-C5-C6 173°; C9-C11-S12-H20 58° | 7.4
5: C1-C2-N4-C5 176°; C2-N4-C5-C6 -52°; C9-C11-S12-H20 52° | 8.1

CC(=O)N[C@H]1C(=O)NC(=O)[C@@H]1S(C)(=O)=O:

1: C1-C2-N4-C5 176°; C2-N4-C5-C6 -54°; C9-C11-S12-C13 66° | 0.0
2: C1-C2-N4-C5 -168°; C2-N4-C5-C6 -171°; C9-C11-S12-C13 73° | 22.2
3: C1-C2-N4-C5 -170°; C2-N4-C5-C6 175°; C9-C11-S12-C13 172° | 22.4
4: C1-C2-N4-C5 -172°; C2-N4-C5-C6 -170°; C9-C11-S12-C13 74° | 22.7
5: C1-C2-N4-C5 168°; C2-N4-C5-C6 -53°; C9-C11-S12-C13 176° | 25.1